# Computed conformers (gas phase, atoms numbered as in the SMILES, hydrogens last, ±0.1 kcal/mol)

## C[Si](C)(C)[C@H]1CCC[C@@H](N)C[C@H](C(N)=O)C1

conformer: shape | relative energy (kcal/mol)
- 1: C1-Si2-C5-C6 66°; C8-C9-N10-H34 -45°; C11-C12-C13-N14 70°; C12-C13-N14-H39 -11°; hydrogen bond N14-H···N10 2.16 Å | 0.00
- 2: C1-Si2-C5-C6 54°; C8-C9-N10-H34 -54°; C11-C12-C13-N14 28°; C12-C13-N14-H39 -27°; hydrogen bond N14-H···N10 2.11 Å | 1.85
- 3: C1-Si2-C5-C6 64°; C8-C9-N10-H34 176°; C11-C12-C13-N14 115°; C12-C13-N14-H39 -8° | 3.30
- 4: C1-Si2-C5-C6 -177°; C8-C9-N10-H34 61°; C11-C12-C13-N14 120°; C12-C13-N14-H39 -179° | 3.82

## C[Si](C)(C)[C@H]1CCC[C@@H](N)C[C@@H](C(N)=O)C1

- 1: C1-Si2-C5-C6 -61°; C8-C9-N10-H34 178°; C11-C12-C13-N14 -147°; C12-C13-N14-H39 -7° | 0.00
- 2: C1-Si2-C5-C6 62°; C8-C9-N10-H34 -51°; C11-C12-C13-N14 -91°; C12-C13-N14-H39 169° | 0.60
- 3: C1-Si2-C5-C6 179°; C8-C9-N10-H34 -56°; C11-C12-C13-N14 46°; C12-C13-N14-H39 -176° | 1.02
- 4: C1-Si2-C5-C6 -71°; C8-C9-N10-H34 177°; C11-C12-C13-N14 -150°; C12-C13-N14-H39 -8° | 1.65
- 5: C1-Si2-C5-C6 49°; C8-C9-N10-H34 177°; C11-C12-C13-N14 -167°; C12-C13-N14-H39 -13° | 1.89

## O=S(=O)(c1cncnn1)c1cnns1

- 1: O1-S2-C4-C5 119°; O1-S2-C10-C11 -141° | 0.00
- 2: O1-S2-C4-C5 119°; O1-S2-C10-C11 26° | 0.35
- 3: O1-S2-C4-C5 -8°; O1-S2-C10-C11 -106° | 3.57